Computed bond dissociation enthalpies (isolated molecules, 298.15 K, machine-learned potential, ±0.6 kcal/mol)

**C=Cc1cccc(NC(=O)COC(C)=O)c1**

bond	radicals formed	bond dissociation enthalpy (kcal/mol)
C-C	[CH]=C + CC(=O)OCC(=O)Nc1c[c]ccc1	116.1
C-N	C=Cc1c[c]ccc1 + CC(=O)OCC([NH])=O	111.7
C-N	C=Cc1cccc([NH])c1 + CC(=O)OC[C]=O	85.2
C-C	C=Cc1cccc(N[C]=O)c1 + [CH2]OC(C)=O	86.1
C-O	[CH2]C(=O)Nc1cccc(C=C)c1 + CC([O])=O	84.3
C-O	C=Cc1cccc(NC(=O)C[O])c1 + C[C]=O	97.7
C-C	C=Cc1cccc(NC(=O)CO[C]=O)c1 + [CH3]	95.1
C-H	[CH]=Cc1cccc(NC(=O)COC(C)=O)c1 + [H]	111.5
C-H	C=[C]c1cccc(NC(=O)COC(C)=O)c1 + [H]	103.9
C-H	C=Cc1[c]ccc(NC(=O)COC(C)=O)c1 + [H]	113.6
C-H	C=Cc1c[c]cc(NC(=O)COC(C)=O)c1 + [H]	112.9
C-H	C=Cc1cc[c]c(NC(=O)COC(C)=O)c1 + [H]	113.4
N-H	C=Cc1cccc([N]C(=O)COC(C)=O)c1 + [H]	96.3
C-H	C=Cc1cccc(NC(=O)[CH]OC(C)=O)c1 + [H]	92.4
C-H	[CH2]C(=O)OCC(=O)Nc1cccc(C=C)c1 + [H]	98.5
C-H	C=Cc1[c]c(NC(=O)COC(C)=O)ccc1 + [H]	112.6

**C=C(C)C[SiH3]**

bond	radicals formed	bond dissociation enthalpy (kcal/mol)
C-C	C=[C]C[SiH3] + [CH3]	98.2
C-C	C=[C]C + [CH2][SiH3]	96.5
C-Si	[CH2]C(=C)C + [SiH3]	73.6
C-H	[CH]=C(C)C[SiH3] + [H]	112.3
C-H	[CH2]C(=C)C[SiH3] + [H]	88.3
C-H	C=C(C)[CH][SiH3] + [H]	87.2
Si-H	C=C(C)C[SiH2] + [H]	92.2

**C=CC(N)C(=O)NCOC(C)=O**

bond	radicals formed	bond dissociation enthalpy (kcal/mol)
C-C	[CH]=C + CC(=O)OCNC(=O)[CH]N	86.3
C-N	C=C[CH]C(=O)NCOC(C)=O + [NH2]	71.1
C-C	C=C[CH]N + CC(=O)OCN[C]=O	67.7
C-N	C=CC(N)[C]=O + CC(=O)OC[NH]	99.9
C-N	C=CC(N)C([NH])=O + [CH2]OC(C)=O	101.7
C-O	[CH2]NC(=O)C(N)C=C + CC([O])=O	85.1
C-O	C=CC(N)C(=O)NC[O] + C[C]=O	100.4
C-C	C=CC(N)C(=O)NCO[C]=O + [CH3]	94.8
C-H	[CH]=CC(N)C(=O)NCOC(C)=O + [H]	110.6
C-H	C=[C]C(N)C(=O)NCOC(C)=O + [H]	110.2
C-H	C=C[C](N)C(=O)NCOC(C)=O + [H]	74.6
N-H	C=CC([NH])C(=O)NCOC(C)=O + [H]	101.4
N-H	C=CC(N)C(=O)[N]COC(C)=O + [H]	114.2
C-H	C=CC(N)C(=O)N[CH]OC(C)=O + [H]	98.3
C-H	[CH2]C(=O)OCNC(=O)C(N)C=C + [H]	102.2

**CCC1CC(C(F)(F)F)C(=O)O1**

bond	radicals formed	bond dissociation enthalpy (kcal/mol)
C-C	[CH3] + [CH2]C1CC(C(F)(F)F)C(=O)O1	91.6
C-C	[CH2]C + O=C1O[CH]CC1C(F)(F)F	90.0
C-C	CCC1C[CH]C(=O)O1 + F[C](F)F	91.7
C-F	CCC1CC([C](F)F)C(=O)O1 + [F]	126.6
C-H	[CH2]CC1CC(C(F)(F)F)C(=O)O1 + [H]	102.0
C-H	C[CH]C1CC(C(F)(F)F)C(=O)O1 + [H]	100.1
C-H	CC[C]1CC(C(F)(F)F)C(=O)O1 + [H]	96.6
C-H	CCC1[CH]C(C(F)(F)F)C(=O)O1 + [H]	100.0
C-H	CCC1C[C](C(F)(F)F)C(=O)O1 + [H]	97.3

**O=C(O)C(CC1CO1)c1ccco1**

bond	radicals formed	bond dissociation enthalpy (kcal/mol)
C-O	O=[C]C(CC1CO1)c1ccco1 + [OH]	109.2
C-C	O=[C]O + [CH](CC1CO1)c1ccco1	75.8
C-C	O=C(O)[CH]c1ccco1 + [CH2]C1CO1	66.3
C-C	[CH2]C(C(=O)O)c1ccco1 + [CH]1CO1	98.3
C-C	O=C(O)[CH]CC1CO1 + [c]1ccco1	104.4
O-H	[O]C(=O)C(CC1CO1)c1ccco1 + [H]	109.4
C-H	O=C(O)[C](CC1CO1)c1ccco1 + [H]	78.4
C-H	O=C(O)C([CH]C1CO1)c1ccco1 + [H]	98.9
C-H	O=C(O)C(C[C]1CO1)c1ccco1 + [H]	103.2
C-H	O=C(O)C(CC1[CH]O1)c1ccco1 + [H]	103.9
C-H	O=C(O)C(CC1CO1)c1[c]cco1 + [H]	120.4
C-H	O=C(O)C(CC1CO1)c1c[c]co1 + [H]	120.0
C-H	O=C(O)C(CC1CO1)c1cc[c]o1 + [H]	120.0

**O=C(NCS)c1cccc(Cc2ccccc2)c1**

bond	radicals formed	bond dissociation enthalpy (kcal/mol)
C-N	O=[C]c1cccc(Cc2ccccc2)c1 + [NH]CS	96.4
C-N	[NH]C(=O)c1cccc(Cc2ccccc2)c1 + [CH2]S	89.2
C-S	[CH2]NC(=O)c1cccc(Cc2ccccc2)c1 + [SH]	68.5
C-C	O=[C]NCS + [c]1cccc(Cc2ccccc2)c1	102.7
C-C	O=C(NCS)c1c[c]ccc1 + [CH2]c1ccccc1	91.2
C-C	[CH2]c1cccc(C(=O)NCS)c1 + [c]1ccccc1	90.9
N-H	O=C([N]CS)c1cccc(Cc2ccccc2)c1 + [H]	106.0
C-H	O=C(N[CH]S)c1cccc(Cc2ccccc2)c1 + [H]	91.3
S-H	O=C(NC[S])c1cccc(Cc2ccccc2)c1 + [H]	88.6
C-H	O=C(NCS)c1[c]ccc(Cc2ccccc2)c1 + [H]	111.2
C-H	O=C(NCS)c1c[c]cc(Cc2ccccc2)c1 + [H]	112.8
C-H	O=C(NCS)c1cc[c]c(Cc2ccccc2)c1 + [H]	113.2
C-H	O=C(NCS)c1cccc([CH]c2ccccc2)c1 + [H]	83.4
C-H	O=C(NCS)c1cccc(Cc2[c]cccc2)c1 + [H]	112.3
C-H	O=C(NCS)c1cccc(Cc2c[c]ccc2)c1 + [H]	112.6
C-H	O=C(NCS)c1cccc(Cc2cc[c]cc2)c1 + [H]	112.9
C-H	O=C(NCS)c1[c]c(Cc2ccccc2)ccc1 + [H]	110.4

**C=CCC(=O)N(C)CN**

bond	radicals formed	bond dissociation enthalpy (kcal/mol)
C-C	[CH]=C + [CH2]C(=O)N(C)CN	96.8
C-C	[CH2]C=C + CN([C]=O)CN	70.4
C-N	C=CC[C]=O + C[N]CN	90.3
C-N	C=CCC(=O)[N]CN + [CH3]	89.2
C-N	C=CCC(=O)[N]C + [CH2]N	86.2
C-N	[CH2]N(C)C(=O)CC=C + [NH2]	80.8
C-H	[CH]=CCC(=O)N(C)CN + [H]	111.7
C-H	C=[C]CC(=O)N(C)CN + [H]	108.7
C-H	C=C[CH]C(=O)N(C)CN + [H]	82.6
C-H	[CH2]N(CN)C(=O)CC=C + [H]	91.7
C-H	C=CCC(=O)N(C)[CH]N + [H]	92.5
N-H	C=CCC(=O)N(C)C[NH] + [H]	101.7

**NC(=O)c1cccc2ccc(Cl)cc12**

bond	radicals formed	bond dissociation enthalpy (kcal/mol)
C-N	[NH2] + O=[C]c1cccc2ccc(Cl)cc12	96.8
C-C	N[C]=O + Clc1ccc2ccc[c]c2c1	99.2
C-Cl	NC(=O)c1cccc2cc[c]cc12 + [Cl]	96.8
N-H	[NH]C(=O)c1cccc2ccc(Cl)cc12 + [H]	110.7
C-H	NC(=O)c1[c]ccc2ccc(Cl)cc12 + [H]	111.4
C-H	NC(=O)c1c[c]cc2ccc(Cl)cc12 + [H]	113.2
C-H	NC(=O)c1cc[c]c2ccc(Cl)cc12 + [H]	113.2
C-H	NC(=O)c1cccc2[c]cc(Cl)cc12 + [H]	113.3
C-H	NC(=O)c1cccc2c[c]c(Cl)cc12 + [H]	114.5
C-H	NC(=O)c1cccc2ccc(Cl)[c]c12 + [H]	113.1